Isomers (calculated, isolated molecules, 298.15 K)

C10H13BFN7O3S2 (±1.4 kJ/mol):

| isomer | enthalpy above the lowest of these (kJ/mol) |
| --- | --- |
| O=C(Nc1n[nH]cc1SC[C@@H]1S[C@@H](B(O)O)C[C@H]1F)n1cnnn1 | 0.4 |
| O=C(Nc1n[nH]cc1SC[C@@H]1S[C@@H](B(O)O)C[C@@H]1F)n1cnnn1 | 0.0 |
| O=C(Nc1n[nH]cc1SC[C@@H]1S[C@H](B(O)O)C[C@H]1F)n1cnnn1 | 4.1 |
| O=C(Nc1n[nH]cc1SC[C@@H]1S[C@H](B(O)O)C[C@@H]1F)n1cnnn1 | 1.2 |

C10H10O3 (±1 kJ/mol):

| isomer | enthalpy above the lowest of these (kJ/mol) |
| --- | --- |
| O=C(/C=C(/O)c1ccccc1)CO | 50.7 |
| O=C(/C=C(\O)c1ccccc1)CO | 0.0 |

C7H9NO4 (±0.9 kJ/mol):

| isomer | enthalpy above the lowest of these (kJ/mol) |
| --- | --- |
| CC(=O)N[C@@H]1C[C@@H](C=O)OC1=O | 2.0 |
| CC(=O)N[C@@H]1C[C@H](C=O)OC1=O | 0.0 |

C18H29NO4 (±1.4 kJ/mol):

| isomer | enthalpy above the lowest of these (kJ/mol) |
| --- | --- |
| C1CC[C@@]2(O[C@@H]3N[C@H]4CCC[C@@H]5CCO[C@@]54O3)CCCO[C@H]2C1 | 0.0 |
| C1CC[C@@]2(O[C@H]3N[C@@H]4CCC[C@@H]5CCO[C@@]54O3)CCCO[C@@H]2C1 | 18.0 |
| C1CC[C@@]2(O[C@@H]3N[C@@H]4CCC[C@@H]5CCO[C@]54O3)CCCO[C@@H]2C1 | 11.9 |

C18H29ClN2O2 (±4 kJ/mol):

| isomer | enthalpy above the lowest of these (kJ/mol) |
| --- | --- |
| O=C(N[C@@]12CCCC[C@@H]1CNCC2)[C@H]1CC[C@H]2CCOC[C@@]21Cl | 0.0 |
| CCc1cc(CCO)cc(N(C)[C@@H]2CCC[C@@](Cl)(COC)N2)c1 | 105.2 |

C12H18N4O4S (±1.3 kJ/mol):

| isomer | enthalpy above the lowest of these (kJ/mol) |
| --- | --- |
| COC(=O)[C@@H]1N[C@](C)(C(=O)Nc2ncon2)SCC[C@@H]1C | 0.0 |
| COC(=O)[C@@H]1N[C@](C)(C(=O)Nc2ncon2)SCC[C@H]1C | 7.1 |
| COC(=O)[C@@H]1N[C@@](C)(C(=O)Nc2ncon2)SCC[C@@H]1C | 5.7 |
| COC(=O)[C@@H]1N[C@@](C)(C(=O)Nc2ncon2)SCC[C@H]1C | 9.3 |

C8H7BrO2 (±0.9 kJ/mol):

| isomer | enthalpy above the lowest of these (kJ/mol) |
| --- | --- |
| O=C(/C=C/c1ccco1)CBr | 0.0 |
| O=C(/C=C\c1ccco1)CBr | 13.1 |

C14H18F5N3 (±1.3 kJ/mol):

| isomer | enthalpy above the lowest of these (kJ/mol) |
| --- | --- |
| FC(F)c1cnn(C[C@@]23CCCC[C@]2(C(F)(F)F)CCC3)n1 | 0.0 |
| FC(F)c1cnn(C[C@@]23CCCC[C@@]2(C(F)(F)F)CCC3)n1 | 36.8 |